Geometry, calculated (gas phase, Å, at the energy minimum)

44
C14H23N5OS
C -1.2653 -1.4698 -2.3497
C -1.1736 1.9920 2.1769
H -3.0748 -1.4714 0.5893
H 3.3523 2.4922 0.0287
C -0.8370 0.9478 -0.7518
C -1.3943 -1.5293 -0.8220
H -0.4992 0.9420 -1.7864
H 1.3720 1.2401 -0.0510
C -1.0692 -2.9705 -0.3876
C 3.2129 0.3865 -0.4438
H -1.1814 -1.4369 1.6102
C -1.6759 0.5637 2.0101
S 0.7628 -0.6884 2.4784
N 1.8342 0.3764 -0.3429
H -3.4607 -2.0547 -1.0168
H -1.6884 -0.5561 -2.7662
C -1.1067 2.7725 0.8818
N -0.2399 2.1285 -0.1049
H -1.8161 -2.3050 -2.7832
N 5.9416 0.6299 -0.5930
H 1.3313 0.5070 2.2920
H -0.1964 1.9938 2.6621
H -0.2273 -1.5591 -2.6658
N 5.2069 1.6950 -0.2950
C -2.8758 -1.3147 -0.4708
H -1.8549 2.5161 2.8496
H -0.7075 3.7685 1.0723
H -1.9531 0.1831 2.9938
O 1.4477 -1.7997 -0.8111
C 3.8882 1.5835 -0.2207
H -0.0447 2.8033 -0.8327
H -2.1225 2.8944 0.4804
H 3.6633 -1.6759 -0.9360
C -0.7079 -0.4759 1.4200
C -0.4730 -0.4325 -0.1367
H -1.8732 -3.6167 -0.7430
H -3.2592 -0.3356 -0.7530
H -2.5913 0.5751 1.4130
H -1.0217 -3.0887 0.6946
N 5.3716 -0.5373 -0.8098
H -0.1314 -3.3176 -0.8009
C 4.0443 -0.6881 -0.7446
H -1.9224 1.0549 -0.7735
C 1.0160 -0.7224 -0.4607

Structure: CC(C)(C)[C@@]1(C(=O)Nc2cnnnc2)CNCCC[C@@H]1S

44
C14H23N5OS
C 1.5656 -3.1076 -2.1936
H -1.6493 -0.7199 -1.3451
H -3.8305 -1.0413 0.7139
C -0.1119 0.6226 0.4014
C -1.5948 0.9250 0.0285
H -2.2416 -1.2785 2.3622
N 2.0843 -3.7635 -3.2238
C -2.3195 -0.2681 -0.6122
H 0.5450 -1.7325 -0.3095
C 0.3054 3.1717 0.1254
H 0.3330 3.0439 -0.9534
C 1.4892 -1.7201 -2.1428
H -1.5451 1.6952 -0.7406
C 0.0046 -0.4390 1.5064
H 2.8025 2.4617 1.0298
C 2.2239 1.6620 0.5673
H -0.4047 2.2821 2.6965
C 0.7327 1.8968 0.8594
N -0.5600 -1.7634 1.2015
N 2.5311 -1.7707 -4.2769
H -0.4666 -0.0335 2.4060
H -2.8097 0.6819 2.0962
N 0.9556 -1.1158 -1.0137
H -0.1083 -2.4220 1.8230
O 0.5361 0.9296 -1.9044
C 0.6251 2.1752 2.3673
H -3.1056 -2.2181 -0.3514
H -3.1570 0.1333 -1.1837
H 0.9984 3.9707 0.3929
C -2.0014 -1.8450 1.4531
C -2.8782 -1.3686 0.2937
H 2.0171 -0.0052 -3.3598
S -2.6309 1.7319 1.2892
H 1.0611 -0.5828 1.7337
H 1.1983 -3.7218 -1.3799
H 2.4379 1.6724 -0.4995
C 2.0109 -1.0769 -3.2594
N 2.5626 -3.0879 -4.2607
C 0.4895 0.1749 -0.9526
H 1.1139 1.4080 2.9672
H -0.6902 3.4950 0.4273
H 2.5832 0.7196 0.9843
H -2.2422 -2.8858 1.6670
H 1.1404 3.1148 2.5694

Structure: CC(C)(C)[C@@]1(C(=O)Nc2cnnnc2)CNCCC[C@H]1S

33
C9H15BN4O4
H -1.4350 1.3647 0.5434
H -1.1099 -4.6296 1.2938
C 0.1771 0.1162 0.7938
C -0.4204 -1.9588 -0.5738
H 2.4651 0.7335 -2.4373
H -0.2109 -2.4424 -1.5203
O 0.3510 -2.8061 1.7743
N -1.1785 2.9995 2.4771
H -0.9034 -0.6845 -3.1297
C -0.6531 1.8304 2.3385
N -0.8942 3.3709 3.7996
C -0.2292 2.3959 4.3023
C 0.1646 -0.4907 -3.0445
N -1.5310 -0.9603 -0.7386
H 0.1845 2.3046 5.2887
H -2.0431 -0.9087 0.1378
H 0.3351 2.1549 -2.7005
C 2.0102 0.2755 -1.5588
C -0.1492 -0.5009 -0.5438
H 0.8930 -2.0066 1.7715
C -0.0635 1.6540 -1.8190
O -1.1865 -4.0542 0.5291
C 0.4929 0.2302 -1.7375
N -0.7543 1.0432 1.2136
B -0.3942 -2.9544 0.6536
O -0.0350 1.3638 3.4352
H -1.1516 1.6391 -1.9088
H 0.4716 0.1378 -3.8800
H 2.4178 -0.7297 -1.4478
H 0.2153 2.2558 -0.9530
O 1.1562 -0.1655 1.4549
H 2.3040 0.8548 -0.6845
H 0.7047 -1.4326 -3.1293

Structure: CC(C)(C)[C@@]1(C(=O)Nc2nnco2)N[C@@H]1B(O)O

33
C9H15BN4O4
C 2.4416 0.2264 1.2527
H 0.3436 -0.5445 2.7939
H 2.0214 -2.1907 -0.0361
H -2.1313 -1.3331 -1.0235
C 0.8018 0.1863 -0.5863
C 1.2967 -1.9145 0.7254
H 1.6584 -2.2697 1.6908
H -0.3871 0.2160 -2.3897
B -0.4720 -1.9430 -1.7484
H -0.9167 -0.5432 1.5624
C -3.7839 1.7893 0.6656
H 2.3605 1.3086 1.3635
O -1.7455 -2.1566 -1.3485
O -2.6602 2.5563 0.6172
H 3.2287 0.0174 0.5290
N 1.6098 -0.3264 -1.6920
H 1.1510 -2.7092 -2.4059
C 0.1392 -0.4867 -1.7442
H -0.5075 3.2764 -0.1876
N -0.5475 2.2679 -0.1997
H 2.7357 -0.1892 2.2165
C -1.7898 1.7325 -0.0091
C 1.1189 -0.4006 0.8018
H -0.0928 0.9646 2.0127
C 0.0391 -0.1047 1.8439
O 1.5070 2.4252 -1.0528
O 0.2558 -2.9936 -2.2058
N -3.6294 0.6316 0.1424
H -4.6632 2.2095 1.1159
H 1.9210 0.4518 -2.2642
N -2.3022 0.5884 -0.3229
C 0.6434 1.6835 -0.6420
H 0.3557 -2.4262 0.5249

Structure: CC(C)(C)[C@@]1(C(=O)Nc2nnco2)N[C@H]1B(O)O

32
C10H17NO4
H -2.2253 -1.6355 -0.0139
C -1.1110 1.5321 -0.5103
H 0.0534 -3.1573 -0.3671
C -1.2811 -0.9363 1.4185
C -0.8268 2.9000 -1.0192
H -1.9712 5.6181 -1.2672
C 0.6347 -2.8773 0.5114
C -0.0295 0.9823 0.4220
H 2.2664 -0.1409 -0.8264
H 2.1480 -0.0036 1.7050
H 0.0531 -3.1113 1.4035
H 1.3944 -1.4257 -1.6781
H -0.1121 1.3440 1.4427
C 1.8049 -1.0383 1.7303
C 1.0261 -1.3988 0.4653
H -0.2819 0.6605 -2.3149
H 2.6851 -1.6782 1.7992
H 1.5346 -3.4917 0.5312
N -1.7009 3.8162 -0.8872
H 0.1251 3.1093 -1.5058
C -1.0965 0.4741 -1.6079
C 1.9159 -1.1707 -0.7573
O -2.3367 -1.6108 0.9513
H 1.2032 -1.1760 2.6254
H 2.7972 -1.8070 -0.6760
H 0.9564 1.2416 0.0354
C -0.2529 -0.5283 0.3464
O -1.1513 -0.6780 2.5837
O -1.2412 5.0184 -1.4357
H -2.0800 1.5347 -0.0098
O -0.8663 -0.7679 -0.9393
H -2.0336 0.4022 -2.1550

Structure: CC(C)(C)[C@@]1(C(=O)O)C[C@@H](/C=N/O)CO1

32
C10H17NO4
H 1.6599 1.3054 -1.2528
O -3.0706 -2.3389 -2.4239
C -0.9554 0.6031 -0.4031
H 0.3257 2.2854 2.1314
H 1.5861 0.2042 2.9286
C 0.0314 -0.0090 0.5936
C 2.1240 0.1759 1.9804
H -1.9626 0.6139 -2.9268
H -2.2681 -1.1178 -0.4731
O -0.6224 -1.5538 2.3432
C 1.3153 0.8237 0.8546
H 2.4790 -0.1612 -0.6952
H 3.0723 1.4322 -0.2181
C 2.1748 0.8441 -0.4099
H 2.3619 -0.8617 1.7456
H 1.8730 2.8095 1.4513
C 0.9557 2.2572 1.2455
C -2.1442 -0.3353 -2.4371
H 0.3473 -1.2076 -2.0252
C -0.7035 -0.2896 1.9177
O -1.2994 0.5553 2.5287
H -3.6757 -2.8086 -3.0019
C -0.2906 -1.5103 -1.1897
H -1.6996 1.2076 0.1076
H -0.1441 -2.0332 1.6456
H -0.5205 -2.5684 -1.2749
N -2.8903 -1.1259 -3.1050
O 0.4042 -1.2903 0.0408
H 3.0612 0.7156 2.1138
H -0.4293 1.2300 -1.1234
H 0.4341 2.7715 0.4380
C -1.5297 -0.6229 -1.1064

Structure: CC(C)(C)[C@@]1(C(=O)O)C[C@@H](/C=N\O)CO1